## Vibrations of N[C@H](CCO)CCc1ccccc1, C11H17NO, computed (gas phase, harmonic)

Harmonic vibrations (cm^-1): 22, 37, 52, 80, 154, 178, 200, 261, 281, 305, 358, 382, 410, 421, 467, 508, 523, 584, 629, 704, 711, 752, 770, 802, 857, 863, 889, 919, 940, 960, 984, 987, 1005, 1014, 1020, 1050, 1053, 1092, 1099, 1129, 1134, 1169, 1175, 1195, 1199, 1228, 1238, 1268, 1316, 1330, 1344, 1352, 1369, 1376, 1396, 1404, 1433, 1470, 1484, 1488, 1490, 1501, 1521, 1533, 1632, 1652, 1654, 2977, 3011, 3019, 3039, 3045, 3060, 3079, 3083, 3094, 3166, 3169, 3186, 3195, 3208, 3476, 3567, 3657
Zero-point energy: 7.243 eV
Entropy at 298.15 K (vibrations below 60 cm^-1 counted as 60): 470.7 J/(mol K)
Rotational constants (GHz): 1.363, 0.415, 0.376